Conformers, calculated (isolated molecules, atoms numbered as in the SMILES, hydrogens last, ±0.004 eV)

CP(C)[C@H]1CC[C@@H](c2ccc(C#N)cc2)C1=O

conformer: shape | energy above the lowest (eV)
1: C1-P2-C4-C5 173°; C6-C7-C8-C9 -118° | 0.000
2: C1-P2-C4-C5 171°; C6-C7-C8-C9 1° | 0.023
3: C1-P2-C4-C5 65°; C6-C7-C8-C9 0° | 0.071
4: C1-P2-C4-C5 64°; C6-C7-C8-C9 -82° | 0.072
5: C1-P2-C4-C5 -80°; C6-C7-C8-C9 -75° | 0.092

CP(C)[C@H]1CC[C@@H](c2ccc([N+](=O)[O-])cc2)C1=O

1: C1-P2-C4-C5 72°; C6-C7-C8-C9 -119°; C10-C11-N12-O13 2° | 0.000
2: C1-P2-C4-C5 -88°; C6-C7-C8-C9 -179°; C10-C11-N12-O13 179° | 0.024
3: C1-P2-C4-C5 174°; C6-C7-C8-C9 179°; C10-C11-N12-O13 2° | 0.027
4: C1-P2-C4-C5 76°; C6-C7-C8-C9 -176°; C10-C11-N12-O13 -2° | 0.030
5: C1-P2-C4-C5 -86°; C6-C7-C8-C9 -127°; C10-C11-N12-O13 2° | 0.065

CP(C)[C@H]1CC[C@@H](c2cccs2)C1=O

1: C1-P2-C4-C5 174°; C6-C7-C8-C9 172° | 0.000
2: C1-P2-C4-C5 -89°; C6-C7-C8-C9 166° | 0.002
3: C1-P2-C4-C5 -86°; C6-C7-C8-C9 171° | 0.002
4: C1-P2-C4-C5 178°; C6-C7-C8-C9 -130° | 0.015
5: C1-P2-C4-C5 164°; C6-C7-C8-C9 129° | 0.036

CP(C)[C@H]1CC[C@H](c2ccncc2)C1=O

1: C1-P2-C4-C5 -80°; C6-C7-C8-C9 -72° | 0.000
2: C1-P2-C4-C5 -82°; C6-C7-C8-C9 176° | 0.004
3: C1-P2-C4-C5 165°; C6-C7-C8-C9 178° | 0.005
4: C1-P2-C4-C5 76°; C6-C7-C8-C9 -4° | 0.014
5: C1-P2-C4-C5 -89°; C6-C7-C8-C9 -13° | 0.021